Computed geometry of NCC(=O)/C=C/C(=O)O, C5H7NO3 (gas phase, Å, at the energy minimum):

Rotational constants (GHz): 5.314, 0.637, 0.573

16
C5H7NO3
C 0.29 -0.28 0.90
O 0.54 0.57 1.73
H 1.11 -2.19 0.46
O -0.84 2.97 -2.43
H -0.10 2.14 -0.18
C -0.18 0.06 -0.47
C -0.78 1.64 -2.23
C 0.43 -1.76 1.21
C -0.32 1.33 -0.86
H -0.40 -0.74 -1.17
H -0.54 -2.23 1.03
N 0.90 -2.09 2.53
H 1.80 -1.65 2.69
H -1.14 3.10 -3.34
H 0.28 -1.69 3.22
O -1.07 0.84 -3.07